Binding of pairs of molecules (calculated, gas phase, best geometry found, against the relaxed molecules far apart, from a machine-learned potential, ±0.1 kcal/mol):

pair                                         interaction energy (kcal/mol)  closest contact
C=C=CF with c1ccncc1 (pyridine)              -3.6                           H···N 2.36 Å
CC#CC#[N+][O-] with C#N (hydrogen cyanide)   -4.6                           O···H 2.08 Å
C1CC1[C@@H]1CO1 with CC=O (acetaldehyde)     -5.3                           H···O 2.52 Å
OCC[C@@H]1CO1 with CO (methanol)             -7.4                           O···H 1.92 Å
F/C=C/Cl with CN(C)C (trimethylamine)        -1.4                           H···H 2.70 Å
N/C=C/C(F)F with COC (dimethyl ether)        -6.5                           H···O 2.01 Å
C[C@@H]([SiH3])CO with COC (dimethyl ether)  -3.8                           H···H 2.54 Å
CO (methanol) with COC (dimethyl ether)      -5.9                           H···O 1.88 Å
N=CBr with c1ccsc1 (thiophene)               -4.0                           H···C 2.60 Å
C[C@@H](F)Br with FC(F)F (fluoroform)        -3.3                           F···H 2.55 Å
CSNC(=O)O with CC#N (acetonitrile)           -9.3                           H···N 1.94 Å
C=CC1C=C1 with Fc1ccccc1 (fluorobenzene)     -3.8                           H···F 2.90 Å

18
C=C=CF and c1ccncc1, interaction energy -3.6 kcal/mol
C -0.5292 3.1736 -1.9124
C -0.2223 3.0423 -0.6477
C 0.0795 2.8556 0.6084
F 0.2612 3.9000 1.4452
H 0.2392 3.2530 -2.6701
H -1.5608 3.2195 -2.2355
H 0.2063 1.8891 1.0773
C 0.0409 -3.0320 -0.0703
C 0.1479 -1.9185 -0.8921
C 0.2605 -0.6652 -0.3022
N 0.2723 -0.4684 1.0195
C 0.1684 -1.5492 1.7976
C 0.0510 -2.8432 1.3052
H -0.0490 -4.0231 -0.4913
H 0.1439 -2.0119 -1.9679
H 0.3417 0.2238 -0.9153
H 0.1789 -1.3687 2.8647
H -0.0304 -3.6768 1.9869

12
CC#CC#[N+][O-] and C#N, interaction energy -4.6 kcal/mol
C -3.5467 0.5053 -0.5619
C -2.2117 0.0898 -0.1619
C -1.0970 -0.2494 0.1660
C 0.1580 -0.6269 0.5309
N 1.2362 -0.9373 0.8316
O 2.3584 -1.2671 1.1521
H -3.5619 1.5724 -0.7731
H -3.8566 -0.0296 -1.4572
H -4.2625 0.2994 0.2310
C 4.9098 0.1985 0.0273
N 5.7909 0.7819 -0.4355
H 4.0831 -0.3371 0.4507

21
C1CC1[C@@H]1CO1 and CC=O, interaction energy -5.3 kcal/mol
C -0.1100 0.4425 -2.5392
C -1.6031 0.3359 -2.4240
C -0.7452 0.2188 -1.1944
C -0.6183 -1.1176 -0.5690
C -0.9505 -1.3484 0.8342
O 0.4206 -1.2829 0.4089
H 0.3167 1.4132 -2.7377
H 0.4184 -0.3889 -2.9822
H -2.1918 1.2320 -2.5402
H -2.0698 -0.5662 -2.7925
H -0.7516 1.0486 -0.5019
H -0.6969 -1.9580 -1.2533
H -1.2749 -2.3284 1.1582
H -1.2707 -0.5063 1.4363
C 1.9035 0.3510 2.7025
C 1.1690 1.1244 1.6549
O 0.0745 1.6155 1.8138
H 2.8552 0.8398 2.9146
H 2.1221 -0.6417 2.3106
H 1.3107 0.2797 3.6097
H 1.6918 1.2369 0.6906